## Tautomers, computed (gas phase, 298.15 K, machine-learned potential, ±1.7 kJ/mol)

tautomer A,tautomer B,ΔH (A to B) (kJ/mol),ΔG (A to B) (kJ/mol)
C=C(O)CC(C)COC,COCC(C)CC(C)=O,-44,-48
COCC(C)C=C(C)O,COCC(C)CC(C)=O,-33,-33
COCC(C)CN=C(C)O,COCC(C)CNC(C)=O,-56,-62
C=C(O)NCC(C)COC,COCC(C)CNC(C)=O,-106,-110
C=C(O)OCC(C)COC,COCC(C)COC(C)=O,-108,-110
CSCC(C)C=C(N)O,CSCC(C)CC(N)=O,-104,-102
CSCC(C)CC(=N)O,CSCC(C)CC(N)=O,-54,-53